# Computed conformers (isolated molecules, atoms numbered as in the SMILES, hydrogens last, ±0.1 kcal/mol)

## CCCSC#Cc1cccc(C[C@H]2CCC[C@@H](NC(C)=O)CC2)c1

conformer: shape, energy above the lowest (kcal/mol)
1: C1-C2-C3-S4 -63°; C2-C3-S4-C5 -62°; C10-C11-C12-C13 -73°; C11-C12-C13-C14 176°; C16-C17-N18-C19 -163°, 0.00
2: C1-C2-C3-S4 -62°; C2-C3-S4-C5 -61°; C10-C11-C12-C13 -69°; C11-C12-C13-C14 173°; C16-C17-N18-C19 -134°, 0.18
3: C1-C2-C3-S4 -64°; C2-C3-S4-C5 -63°; C10-C11-C12-C13 -71°; C11-C12-C13-C14 172°; C16-C17-N18-C19 -137°, 0.20
4: C1-C2-C3-S4 63°; C2-C3-S4-C5 62°; C10-C11-C12-C13 -93°; C11-C12-C13-C14 -64°; C16-C17-N18-C19 -77°, 0.21
5: C1-C2-C3-S4 179°; C2-C3-S4-C5 -180°; C10-C11-C12-C13 -73°; C11-C12-C13-C14 176°; C16-C17-N18-C19 -76°, 0.73

## CC(=O)c1cccc(/C=C/[C@H]2CO[C@H]3CCC[C@H]4CCC[C@]43C2)c1

1: C1-C2-C4-C5 3°; C7-C8-C9-C10 -169°; C9-C10-C11-C12 -2°; C10 on C11 axial; C15 on C14 equatorial; C21 on C22 axial; C18 on C22 equatorial; O13 on C14 equatorial; C19 on C18 equatorial; C21 on C22 axial; C23 on C22 equatorial, 0.00
2: C1-C2-C4-C5 -1°; C7-C8-C9-C10 -16°; C9-C10-C11-C12 145°; C10 on C11 axial; C15 on C14 equatorial; C21 on C22 axial; C18 on C22 equatorial; O13 on C14 equatorial; C19 on C18 equatorial; C21 on C22 axial; C23 on C22 equatorial, 0.02
3: C1-C2-C4-C5 -179°; C7-C8-C9-C10 -168°; C9-C10-C11-C12 154°; C10 on C11 axial; C15 on C14 equatorial; C21 on C22 axial; C18 on C22 equatorial; O13 on C14 equatorial; C19 on C18 equatorial; C21 on C22 axial; C23 on C22 equatorial, 0.08
4: C1-C2-C4-C5 -177°; C7-C8-C9-C10 -161°; C9-C10-C11-C12 0°; C10 on C11 axial; C15 on C14 equatorial; C21 on C22 axial; C18 on C22 equatorial; O13 on C14 equatorial; C19 on C18 equatorial; C21 on C22 axial; C23 on C22 equatorial, 0.17
5: C1-C2-C4-C5 4°; C7-C8-C9-C10 -166°; C9-C10-C11-C12 156°; C10 on C11 axial; C15 on C14 equatorial; C21 on C22 axial; C18 on C22 equatorial; O13 on C14 equatorial; C19 on C18 equatorial; C21 on C22 axial; C23 on C22 equatorial, 0.37

## CC(=O)c1cccc(/C=C/[C@H]2CO[C@@H]3CCC[C@H]4CCC[C@@]43C2)c1

1: C1-C2-C4-C5 0°; C7-C8-C9-C10 -168°; C9-C10-C11-C12 117°, 0.00
2: C1-C2-C4-C5 1°; C7-C8-C9-C10 -9°; C9-C10-C11-C12 114°, 0.05
3: C1-C2-C4-C5 -179°; C7-C8-C9-C10 -175°; C9-C10-C11-C12 117°, 0.13
4: C1-C2-C4-C5 0°; C7-C8-C9-C10 169°; C9-C10-C11-C12 -125°, 0.75
5: C1-C2-C4-C5 178°; C7-C8-C9-C10 157°; C9-C10-C11-C12 -129°, 0.93

## CC(=O)c1cccc(/C=C/[C@H]2CO[C@@H]3CCC[C@@H]4CCC[C@@]43C2)c1

1: C1-C2-C4-C5 2°; C7-C8-C9-C10 10°; C9-C10-C11-C12 116°; C10 on C11 equatorial; C15 on C14 equatorial; C21 on C22 axial; C18 on C22 equatorial; O13 on C14 equatorial; C19 on C18 equatorial; C21 on C22 axial; C23 on C22 equatorial, 0.00
2: C1-C2-C4-C5 -176°; C7-C8-C9-C10 -165°; C9-C10-C11-C12 119°; C10 on C11 equatorial; C15 on C14 equatorial; C21 on C22 axial; C18 on C22 equatorial; O13 on C14 equatorial; C19 on C18 equatorial; C21 on C22 axial; C23 on C22 equatorial, 0.06
3: C1-C2-C4-C5 1°; C7-C8-C9-C10 13°; C9-C10-C11-C12 -123°; C10 on C11 equatorial; C15 on C14 equatorial; C21 on C22 axial; C18 on C22 equatorial; O13 on C14 equatorial; C19 on C18 equatorial; C21 on C22 axial; C23 on C22 equatorial, 0.50
4: C1-C2-C4-C5 0°; C7-C8-C9-C10 -16°; C9-C10-C11-C12 -123°; C10 on C11 equatorial; C15 on C14 equatorial; C21 on C22 axial; C18 on C22 equatorial; O13 on C14 equatorial; C19 on C18 equatorial; C21 on C22 axial; C23 on C22 equatorial, 0.51
5: C1-C2-C4-C5 180°; C7-C8-C9-C10 162°; C9-C10-C11-C12 -2°; C10 on C11 equatorial; C15 on C14 equatorial; C21 on C22 axial; C18 on C22 equatorial; O13 on C14 equatorial; C19 on C18 equatorial; C21 on C22 axial; C23 on C22 equatorial, 1.13

## CC(C)(COCC(=O)Oc1ccccc1)c1ccc([N+](=O)[O-])cn1

1: C1-C2-C4-O5 173°; C2-C4-O5-C6 162°; C4-O5-C6-C7 -76°; O5-C6-C7-O8 160°; C6-C7-O9-C10 179°, 0.00
2: C1-C2-C4-O5 -172°; C2-C4-O5-C6 -161°; C4-O5-C6-C7 78°; O5-C6-C7-O8 -160°; C6-C7-O9-C10 179°, 2.46
3: C1-C2-C4-O5 -59°; C2-C4-O5-C6 173°; C4-O5-C6-C7 -76°; O5-C6-C7-O8 0°; C6-C7-O9-C10 179°, 3.28
4: C1-C2-C4-O5 55°; C2-C4-O5-C6 164°; C4-O5-C6-C7 -77°; O5-C6-C7-O8 -1°; C6-C7-O9-C10 179°, 3.85
5: C1-C2-C4-O5 179°; C2-C4-O5-C6 175°; C4-O5-C6-C7 176°; O5-C6-C7-O8 -6°; C6-C7-O9-C10 177°, 3.92

## COC(=O)c1oc(C(=O)Nc2ocnc2OC)nc1OC(C)(C)C

1: C1-O2-C3-O4 0°; O2-C3-C5-O6 1°; O6-C7-C8-O9 0°; C7-C8-N10-C11 -178°; C8-N10-C11-O12 -86°, 0.00
2: C1-O2-C3-O4 0°; O2-C3-C5-O6 -7°; O6-C7-C8-O9 -1°; C7-C8-N10-C11 -179°; C8-N10-C11-O12 -88°, 0.07
3: C1-O2-C3-O4 0°; O2-C3-C5-O6 179°; O6-C7-C8-O9 -1°; C7-C8-N10-C11 178°; C8-N10-C11-O12 87°, 0.28
4: C1-O2-C3-O4 0°; O2-C3-C5-O6 -179°; O6-C7-C8-O9 0°; C7-C8-N10-C11 -179°; C8-N10-C11-O12 -86°, 0.29
5: C1-O2-C3-O4 0°; O2-C3-C5-O6 179°; O6-C7-C8-O9 -179°; C7-C8-N10-C11 -178°; C8-N10-C11-O12 -86°, 0.83